**Calculated vibrations (isolated molecules, harmonic)**

C=Cc1cnc(CC)nc1, C8H10N2:

Frequencies (harmonic, cm-1): 26, 57, 100, 184, 215, 239, 337, 377, 406, 431, 526, 556, 657, 686, 731, 801, 822, 849, 936, 959, 990, 996, 1014, 1040, 1064, 1083, 1092, 1204, 1247, 1268, 1296, 1326, 1331, 1374, 1407, 1413, 1461, 1480, 1493, 1506, 1520, 1588, 1635, 1683, 3042, 3071, 3114, 3125, 3136, 3153, 3156, 3159, 3167, 3249
Zero-point energy: 435 kJ/mol
Entropy at 298.15 K (vibrations below 60 cm^-1 counted as 60): 403.2 J/(mol K)
Rotational constants (GHz): 4.255, 0.728, 0.658

OCC[C@@H]1SCO[C@@H]2CC[C@@H]12, C8H14O2S:

Frequencies (harmonic, cm-1): 49, 77, 134, 156, 193, 243, 252, 274, 334, 373, 381, 413, 471, 508, 548, 642, 681, 716, 810, 831, 876, 909, 922, 946, 966, 1035, 1042, 1064, 1083, 1088, 1113, 1135, 1172, 1182, 1195, 1209, 1218, 1240, 1260, 1261, 1270, 1286, 1298, 1321, 1334, 1344, 1396, 1422, 1434, 1457, 1472, 1482, 1491, 1514, 1527, 2961, 3014, 3017, 3031, 3043, 3057, 3065, 3073, 3080, 3085, 3138, 3139, 3149, 3862
Zero-point energy: 567 kJ/mol
Entropy at 298.15 K (vibrations below 60 cm^-1 counted as 60): 429.3 J/(mol K)
Rotational constants (GHz): 1.481, 0.690, 0.522

OCC[C@@H]1SCO[C@H]2CC[C@H]21, C8H14O2S:

Frequencies (harmonic, cm-1): 37, 82, 127, 156, 208, 222, 284, 308, 324, 370, 382, 429, 470, 540, 608, 688, 706, 730, 782, 842, 859, 903, 913, 939, 971, 995, 1002, 1031, 1070, 1089, 1100, 1116, 1144, 1153, 1194, 1207, 1238, 1252, 1260, 1272, 1282, 1297, 1308, 1324, 1339, 1373, 1379, 1382, 1401, 1421, 1474, 1476, 1487, 1500, 1507, 3014, 3022, 3026, 3039, 3048, 3060, 3073, 3077, 3080, 3104, 3136, 3136, 3148, 3832
Zero-point energy: 567 kJ/mol
Entropy at 298.15 K (vibrations below 60 cm^-1 counted as 60): 425.8 J/(mol K)
Rotational constants (GHz): 1.781, 0.667, 0.590

CCN[C@@H](S)n1c(O[C@@H](N)Br)nnc1C(C)=O, C8H14BrN5O2S:

Frequencies (harmonic, cm-1): 24, 31, 38, 45, 67, 68, 86, 107, 118, 132, 149, 194, 203, 220, 237, 258, 292, 307, 336, 348, 386, 426, 438, 455, 483, 542, 571, 587, 615, 661, 705, 718, 742, 778, 792, 806, 816, 834, 899, 911, 968, 976, 1045, 1049, 1063, 1101, 1124, 1126, 1167, 1187, 1219, 1228, 1232, 1314, 1316, 1338, 1352, 1394, 1399, 1409, 1426, 1432, 1467, 1474, 1502, 1503, 1510, 1521, 1524, 1531, 1572, 1651, 1741, 2699, 2971, 3047, 3060, 3091, 3125, 3132, 3136, 3153, 3154, 3174, 3510, 3547, 3617
Zero-point energy: 626 kJ/mol
Entropy at 298.15 K (vibrations below 60 cm^-1 counted as 60): 603.6 J/(mol K)
Rotational constants (GHz): 0.525, 0.194, 0.171

CS[C@@H]1[C@H]2[C@H](CC(=O)O)[C@@H]12, C7H10O2S:

Frequencies (harmonic, cm-1): 30, 48, 60, 106, 150, 161, 190, 258, 329, 377, 408, 507, 530, 623, 648, 656, 738, 820, 837, 884, 893, 910, 956, 979, 992, 1060, 1075, 1092, 1119, 1130, 1143, 1164, 1225, 1259, 1295, 1308, 1342, 1360, 1399, 1460, 1470, 1476, 1491, 1824, 3046, 3052, 3075, 3091, 3105, 3136, 3149, 3248, 3259, 3773
Zero-point energy: 417 kJ/mol
Entropy at 298.15 K (vibrations below 60 cm^-1 counted as 60): 440.2 J/(mol K)
Rotational constants (GHz): 3.630, 0.428, 0.403

CC(C)(CNC(=O)c1ncncn1)ONc1nccc(O)n1, C12H15N7O3:

Frequencies (harmonic, cm-1): 31, 40, 57, 65, 70, 90, 119, 148, 160, 178, 191, 207, 227, 243, 251, 280, 284, 319, 340, 350, 360, 416, 438, 450, 462, 476, 506, 561, 582, 602, 628, 687, 702, 716, 725, 759, 767, 782, 805, 824, 835, 839, 851, 865, 900, 937, 951, 982, 997, 1007, 1009, 1016, 1039, 1047, 1071, 1088, 1097, 1121, 1154, 1186, 1198, 1236, 1242, 1251, 1271, 1280, 1306, 1322, 1341, 1353, 1392, 1406, 1423, 1425, 1438, 1451, 1466, 1474, 1484, 1496, 1501, 1504, 1515, 1523, 1580, 1584, 1618, 1637, 1670, 1759, 3043, 3052, 3059, 3123, 3127, 3131, 3136, 3141, 3186, 3187, 3198, 3242, 3434, 3490, 3544
Zero-point energy: 760 kJ/mol
Entropy at 298.15 K (vibrations below 60 cm^-1 counted as 60): 596.7 J/(mol K)
Rotational constants (GHz): 0.372, 0.235, 0.153